Geometry and vibrations, calculated (gas phase, Å, at the energy minimum)

C=CCS/C=C\C#N, C6H7NS:

15
C=CCS/C=C\C#N C6H7NS
H -2.37 2.46 -0.08
S 1.38 -0.25 0.51
N 1.80 -3.92 1.31
C -0.38 1.87 0.29
C -0.05 -2.54 0.13
H -1.40 1.90 -1.55
H 1.75 2.00 0.06
C 0.92 1.35 -0.22
C 0.04 -1.21 -0.04
H -0.92 -3.08 -0.22
H -0.76 -0.68 -0.53
C 0.96 -3.30 0.78
H 0.91 1.26 -1.31
C -1.44 2.09 -0.49
H -0.44 2.06 1.36

Vibrational wavenumbers, cm⁻¹: 30, 79, 98, 106, 214, 293, 299, 370, 412, 534, 605, 665, 703, 755, 785, 897, 943, 946, 960, 979, 1019, 1106, 1207, 1237, 1265, 1322, 1375, 1449, 1479, 1610, 1687, 2268, 3062, 3118, 3144, 3171, 3180, 3217, 3242
Zero-point energy: 298 kJ/mol
Entropy at 298.15 K (vibrations below 60 cm^-1 counted as 60): 396.4 J/(mol K)
Rotational constants (GHz): 4.648, 0.820, 0.725

COCC[C@H](CO)Oc1ccccc1, C11H16O3:

30
COCC[C@H](CO)Oc1ccccc1 C11H16O3
O 3.47 -0.38 -0.79
H 3.39 -0.66 1.26
H 0.97 -1.24 -0.49
O 1.18 0.55 0.53
H 0.99 0.08 -2.12
C 0.31 1.13 -0.36
H -0.51 2.33 1.19
H -2.13 2.95 -2.74
C -1.45 2.44 -2.07
H -2.08 3.52 -0.32
H 3.25 0.56 -0.70
O -1.26 -1.78 0.54
C 0.31 0.81 -1.72
H -1.07 -1.83 2.60
C -1.42 2.76 -0.72
H 1.03 -2.63 1.55
H -2.67 -0.27 0.41
H -3.01 -1.78 -0.47
C -0.66 -1.31 1.73
H 1.32 -1.19 2.54
C 2.94 -1.03 0.34
C 1.44 -0.86 0.42
C -2.60 -1.36 0.45
H -3.19 -1.73 1.29
C 0.83 -1.55 1.63
H -0.59 1.23 -3.62
C -0.58 1.47 -2.56
C -0.54 2.10 0.14
H 3.18 -2.09 0.23
H -0.85 -0.24 1.85

Vibrational wavenumbers, cm⁻¹: 18, 38, 58, 76, 103, 123, 150, 182, 223, 243, 267, 329, 342, 392, 397, 421, 443, 511, 515, 586, 600, 622, 708, 760, 792, 830, 844, 904, 920, 935, 983, 999, 1002, 1019, 1036, 1046, 1087, 1094, 1102, 1129, 1148, 1170, 1173, 1189, 1192, 1208, 1239, 1262, 1270, 1279, 1313, 1325, 1353, 1381, 1401, 1420, 1425, 1436, 1471, 1481, 1488, 1500, 1505, 1511, 1530, 1531, 1635, 1647, 2990, 2996, 3015, 3029, 3045, 3052, 3091, 3102, 3116, 3140, 3183, 3190, 3200, 3205, 3212, 3818
Zero-point energy: 674 kJ/mol
Entropy at 298.15 K (vibrations below 60 cm^-1 counted as 60): 499.3 J/(mol K)
Rotational constants (GHz): 0.795, 0.587, 0.405

NCSc1nccc(B(O)O)n1, C5H8BN3O2S:

20
NCSc1nccc(B(O)O)n1 C5H8BN3O2S
N 0.05 -0.03 -1.28
H -3.59 -0.03 3.57
H -0.25 -0.44 3.32
H 3.27 1.57 -1.97
N 0.03 -0.26 1.09
N 2.72 0.88 -2.45
O -3.30 0.01 2.65
C 2.81 -0.40 -1.81
H -3.08 0.22 -0.08
H 2.17 -1.11 -2.32
H -1.75 0.28 -2.22
C -1.27 0.12 -1.26
S 2.37 -0.48 -0.03
C -2.01 0.09 -0.08
C 0.64 -0.23 -0.10
O -1.16 -0.35 3.61
H 1.76 1.18 -2.46
C -1.30 -0.10 1.10
H 3.83 -0.77 -1.83
B -1.96 -0.15 2.54

Vibrational wavenumbers, cm⁻¹: 44, 63, 100, 122, 143, 168, 204, 258, 328, 371, 394, 412, 465, 481, 483, 541, 594, 663, 695, 703, 716, 805, 837, 839, 865, 879, 1001, 1008, 1022, 1064, 1110, 1132, 1166, 1190, 1196, 1241, 1321, 1356, 1393, 1395, 1460, 1466, 1481, 1582, 1619, 1661, 3081, 3149, 3178, 3222, 3515, 3604, 3765, 3860
Zero-point energy: 391 kJ/mol
Entropy at 298.15 K (vibrations below 60 cm^-1 counted as 60): 450.2 J/(mol K)
Rotational constants (GHz): 1.927, 0.432, 0.362

CC(=O)[C@H]1CC[C@H](C=O)C[C@@H]1C(C)C, C12H20O2:

34
CC(=O)[C@H]1CC[C@H](C=O)C[C@@H]1C(C)C C12H20O2
H 1.89 0.34 -1.45
H 0.65 -1.85 -1.66
H 0.78 2.44 -2.13
H -1.69 -0.58 -0.66
C -2.04 0.72 0.99
C 0.81 0.33 -1.64
H 0.37 -0.84 2.91
H -1.82 -1.25 1.82
C 2.16 -0.26 0.97
H 0.30 0.86 2.48
C 3.00 -1.50 0.82
H 0.38 1.55 0.06
H 1.10 1.38 -3.50
C -3.54 0.64 0.95
H 2.64 -2.28 1.50
C -1.52 -0.23 2.07
C 0.46 -1.00 -2.31
C 0.52 1.49 -2.59
H 1.06 -1.13 -3.21
C 0.12 0.53 -0.28
C 0.66 -0.42 0.80
H -1.80 1.75 1.31
H 2.90 -1.89 -0.19
C 0.00 -0.14 2.16
C -1.40 0.43 -0.35
O -4.19 0.34 -0.03
H -1.96 0.01 3.04
H 4.05 -1.28 1.03
O 2.65 0.82 1.22
H -0.53 1.52 -2.87
H -4.05 0.87 1.91
H -1.80 1.11 -1.10
H 0.44 -1.45 0.51
H -0.59 -1.02 -2.60

Vibrational wavenumbers, cm⁻¹: 28, 49, 56, 92, 111, 134, 147, 166, 204, 226, 243, 248, 263, 300, 306, 338, 386, 425, 438, 469, 484, 562, 597, 614, 702, 784, 828, 845, 869, 910, 927, 947, 950, 972, 979, 988, 997, 1040, 1048, 1071, 1078, 1109, 1126, 1156, 1181, 1193, 1197, 1221, 1249, 1278, 1293, 1298, 1330, 1347, 1349, 1363, 1374, 1378, 1387, 1394, 1404, 1409, 1413, 1424, 1426, 1470, 1482, 1486, 1494, 1495, 1502, 1507, 1514, 1518, 1769, 1778, 2904, 2993, 3011, 3018, 3020, 3029, 3031, 3033, 3035, 3036, 3045, 3070, 3083, 3096, 3102, 3107, 3109, 3112, 3113, 3161
Zero-point energy: 791 kJ/mol
Entropy at 298.15 K (vibrations below 60 cm^-1 counted as 60): 518.0 J/(mol K)
Rotational constants (GHz): 0.906, 0.491, 0.372

CC(=O)[C@H]1CC[C@@H](C=O)C[C@@H]1C(C)C, C12H20O2:

34
CC(=O)[C@H]1CC[C@@H](C=O)C[C@@H]1C(C)C C12H20O2
H -0.02 -1.11 2.25
H 1.51 -4.03 -0.56
C 1.11 0.69 -1.35
H -0.22 -0.46 -2.65
C -1.52 1.15 1.53
C 0.70 -3.33 -0.70
O -0.45 1.06 3.69
H 0.85 0.65 -3.49
H -1.13 -2.29 1.55
C -0.64 1.64 2.65
H -0.55 1.27 -2.63
H -0.24 -3.74 -0.33
C 1.77 2.07 -1.35
H 1.08 0.59 0.78
H -0.86 -1.24 -0.67
H -0.50 2.41 0.11
H 2.41 2.18 -2.22
H -1.57 1.22 -0.61
O 2.11 -1.80 0.45
C -1.94 -0.30 1.71
H -0.17 2.63 2.47
H -2.40 1.80 1.56
C -0.12 -1.02 0.10
C 0.36 0.43 -0.03
C 0.24 0.52 -2.59
H -2.75 -0.52 1.00
H 2.37 2.21 -0.45
H 1.03 2.87 -1.39
C -0.78 -1.26 1.47
H 1.91 -0.05 -1.39
C 1.01 -2.02 -0.02
H 0.56 -3.13 -1.77
H -2.34 -0.45 2.71
C -0.83 1.37 0.18

Vibrational wavenumbers, cm⁻¹: 37, 43, 61, 69, 123, 140, 151, 178, 205, 226, 242, 254, 287, 301, 320, 326, 372, 418, 454, 477, 523, 595, 600, 619, 686, 776, 808, 835, 868, 912, 926, 938, 942, 966, 971, 975, 1011, 1025, 1045, 1059, 1094, 1103, 1112, 1147, 1180, 1186, 1193, 1220, 1245, 1250, 1299, 1317, 1326, 1338, 1364, 1367, 1373, 1386, 1390, 1392, 1403, 1409, 1416, 1423, 1425, 1471, 1481, 1484, 1493, 1496, 1504, 1506, 1515, 1518, 1770, 1779, 2898, 3000, 3007, 3021, 3030, 3032, 3035, 3037, 3038, 3040, 3048, 3079, 3090, 3100, 3104, 3106, 3107, 3109, 3110, 3161
Zero-point energy: 791 kJ/mol
Entropy at 298.15 K (vibrations below 60 cm^-1 counted as 60): 516.3 J/(mol K)
Rotational constants (GHz): 0.803, 0.573, 0.428

C[C@H]1C[C@H](NC[C@@](O)(C2CC2)n2ncnn2)S[C@@H]1C#N, C12H18N6OS:

38
C[C@H]1C[C@H](NC[C@@](O)(C2CC2)n2ncnn2)S[C@@H]1C#N C12H18N6OS
H -0.94 -1.04 -2.92
N -0.79 2.40 1.23
C -0.13 -0.34 -2.74
H 0.54 -1.67 -1.15
H -2.02 -0.30 0.63
H -0.88 4.51 1.34
H 0.60 0.02 -4.74
C 2.11 0.43 -3.26
O -2.09 -0.32 1.59
H 2.17 -1.88 -4.86
H 1.16 0.27 1.26
N 1.56 2.98 -3.54
N -1.03 3.44 3.19
N -1.01 2.15 3.42
H 0.40 -1.33 1.10
H -1.49 -0.81 5.36
C -0.90 3.57 1.85
H 1.83 -2.31 -3.18
C -0.54 -0.56 3.38
H -1.42 -2.50 2.76
C 0.95 -0.43 -3.81
S 2.26 -0.03 -1.50
N -0.86 1.56 2.25
H 3.05 0.20 -3.75
C -0.91 -2.01 3.57
C -0.85 0.08 2.06
H -0.30 1.03 -0.47
C -1.66 -0.94 4.30
H -0.22 -2.62 4.12
H 0.37 -0.22 3.84
C 1.83 1.86 -3.41
N -0.26 0.02 -0.33
C 0.23 -0.26 1.02
H 0.56 -2.46 -4.41
H -2.66 -0.72 3.96
C 0.49 -0.61 -1.37
C 1.41 -1.85 -4.08
H -0.55 0.67 -2.73

Vibrational wavenumbers, cm⁻¹: 16, 26, 31, 51, 65, 85, 124, 129, 148, 164, 170, 200, 215, 219, 250, 282, 303, 344, 360, 365, 380, 414, 449, 464, 498, 526, 551, 598, 624, 634, 666, 708, 719, 734, 768, 790, 838, 853, 861, 900, 903, 926, 930, 946, 965, 991, 1002, 1024, 1029, 1044, 1052, 1060, 1068, 1091, 1108, 1116, 1134, 1136, 1150, 1160, 1170, 1184, 1205, 1209, 1231, 1234, 1248, 1273, 1279, 1290, 1301, 1320, 1328, 1340, 1345, 1360, 1380, 1393, 1410, 1420, 1465, 1474, 1488, 1494, 1499, 1505, 1510, 1517, 1523, 2283, 3017, 3042, 3047, 3066, 3075, 3093, 3094, 3108, 3121, 3124, 3152, 3164, 3184, 3243, 3261, 3294, 3492, 3640
Zero-point energy: 815 kJ/mol
Entropy at 298.15 K (vibrations below 60 cm^-1 counted as 60): 595.1 J/(mol K)
Rotational constants (GHz): 0.548, 0.180, 0.149